Isomers, calculated (isolated molecules, 298.15 K):

C12H17N3O3 (±1.2 kJ/mol):

isomer: enthalpy above the lowest of these (kJ/mol)
Nc1ccc(C(O)(O)[C@]23CCN[C@H]2ONC3)cc1: 0
Nc1ccc(C(O)(O)[C@]23CCN[C@@H]2ONC3)cc1: 99

C6H12O4S (±0.9 kJ/mol):

CO[C@H]1CO[C@@H](S(C)(=O)=O)C1: 6
CO[C@H]1CO[C@H](S(C)(=O)=O)C1: 0

C6H7NOS (±0.8 kJ/mol):

O/N=C\Cc1cccs1: 1
O/N=C/Cc1cccs1: 0

C9H11FO2 (±2 kJ/mol):

O=C(O)C/C=C/C=C/C=C/CF: 63
OC[C@H](CF)Oc1ccccc1: 39
OCC[C@H](F)Oc1ccccc1: 0
O=CC[C@H](CF)Cc1ccco1: 66
COC(=O)/C=C/C=C/C=C/CF: 97
CC(=O)O/C=C/C=C/C=C/CF: 94

C4H5ClF3NO2 (±0.9 kJ/mol):

O/N=C(/CCCl)OC(F)(F)F: 4
O/N=C(\CCCl)OC(F)(F)F: 0

C6H11NOS (±0.8 kJ/mol):

C1C[C@H]2NCS[C@@H]2CO1: 8
C1C[C@H]2NCS[C@H]2CO1: 0

C10H19BN6O5 (±1.3 kJ/mol):

C[C@H](COc1c[nH]nn1)O[C@H]1[C@H](NN)NC[C@H]1C(=O)B(O)O: 17
C[C@H](COc1c[nH]nn1)O[C@H]1[C@@H](NN)NC[C@@H]1C(=O)B(O)O: 18
C[C@H](COc1c[nH]nn1)O[C@@H]1[C@H](NN)NC[C@H]1C(=O)B(O)O: 11
C[C@H](COc1c[nH]nn1)O[C@H]1[C@H](NN)NC[C@@H]1C(=O)B(O)O: 0

C4H7ClO3S (±1.7 kJ/mol):

CS(=O)(=O)/C=C/OCCl: 83
CS(=O)(=O)CC(=O)CCl: 0
CS(=O)(=O)[C@H]1O[C@@H]1CCl: 113